Conformers (calculated, gas phase, atoms numbered as in the SMILES, hydrogens last, machine-learned potential, ±0.4 kJ/mol):

O=C(Oc1cnco1)[C@H]1CCC[C@@H]2CCNCC[C@@H]21:

conformer: shape, ΔE (kJ/mol)
1: O1-C2-O3-C4 0°; C2-O3-C4-C5 1°; O1-C2-C9-C10 -68°; C2 on C9 equatorial; C14 on C13 axial; C18 on C19 equatorial, 0.0
2: O1-C2-O3-C4 0°; C2-O3-C4-C5 1°; O1-C2-C9-C10 109°; C2 on C9 equatorial; C14 on C13 axial; C18 on C19 equatorial, 1.2
3: O1-C2-O3-C4 2°; C2-O3-C4-C5 -104°; O1-C2-C9-C10 -85°; C2 on C9 equatorial; C14 on C13 axial; C18 on C19 equatorial, 2.3
4: O1-C2-O3-C4 1°; C2-O3-C4-C5 1°; O1-C2-C9-C10 -131°; C2 on C9 axial; C14 on C13 equatorial; C18 on C19 axial, 4.7
5: O1-C2-O3-C4 0°; C2-O3-C4-C5 -3°; O1-C2-C9-C10 4°; C2 on C9 axial; C14 on C13 equatorial; C18 on C19 axial, 5.8

COCOC(=O)OCOc1ccccc1:

1: C1-O2-C3-O4 -67°; O2-C3-O4-C5 -83°; C3-O4-C5-O6 -7°; O4-C5-O7-C8 -175°; C5-O7-C8-O9 81°, 0.0
2: C1-O2-C3-O4 73°; O2-C3-O4-C5 -103°; C3-O4-C5-O6 -2°; O4-C5-O7-C8 173°; C5-O7-C8-O9 -83°, 0.8
3: C1-O2-C3-O4 -71°; O2-C3-O4-C5 -178°; C3-O4-C5-O6 1°; O4-C5-O7-C8 -180°; C5-O7-C8-O9 -176°, 8.4
4: C1-O2-C3-O4 70°; O2-C3-O4-C5 178°; C3-O4-C5-O6 0°; O4-C5-O7-C8 179°; C5-O7-C8-O9 -177°, 8.8
5: C1-O2-C3-O4 70°; O2-C3-O4-C5 -170°; C3-O4-C5-O6 -6°; O4-C5-O7-C8 -8°; C5-O7-C8-O9 -71°, 11.3

C=Cc1coc(OC)n1:

1: C1-C2-C3-C4 -180°; O5-C6-O7-C8 180°, 0.0
2: C1-C2-C3-C4 0°; O5-C6-O7-C8 -179°, 9.1
3: C1-C2-C3-C4 180°; O5-C6-O7-C8 0°, 14.3
4: C1-C2-C3-C4 -1°; O5-C6-O7-C8 1°, 23.2

COC(=O)N1[C@H]2C[C@H]([C@H](C)C3CCCCCC3)C[C@H]21:

1: C1-O2-C3-O4 2°; O2-C3-N5-C6 -133°; C7-C8-C9-C10 -77°; C8-C9-C11-C12 57°, 0.0
2: C1-O2-C3-O4 0°; O2-C3-N5-C6 -133°; C7-C8-C9-C10 -172°; C8-C9-C11-C12 46°, 2.5
3: C1-O2-C3-O4 1°; O2-C3-N5-C6 54°; C7-C8-C9-C10 -177°; C8-C9-C11-C12 57°, 5.0
4: C1-O2-C3-O4 1°; O2-C3-N5-C6 55°; C7-C8-C9-C10 -63°; C8-C9-C11-C12 -52°, 7.2
5: C1-O2-C3-O4 1°; O2-C3-N5-C6 -133°; C7-C8-C9-C10 -156°; C8-C9-C11-C12 -43°, 10.7

COC(=O)N1[C@H]2C[C@@H]([C@H](C)C3CCCCCC3)C[C@H]21:

1: C1-O2-C3-O4 1°; O2-C3-N5-C6 -135°; C7-C8-C9-C10 -57°; C8-C9-C11-C12 73°, 0.0
2: C1-O2-C3-O4 2°; O2-C3-N5-C6 -65°; C7-C8-C9-C10 -78°; C8-C9-C11-C12 59°, 0.1
3: C1-O2-C3-O4 -2°; O2-C3-N5-C6 138°; C7-C8-C9-C10 -57°; C8-C9-C11-C12 -173°, 3.4
4: C1-O2-C3-O4 -2°; O2-C3-N5-C6 56°; C7-C8-C9-C10 55°; C8-C9-C11-C12 -58°, 8.0
5: C1-O2-C3-O4 1°; O2-C3-N5-C6 -68°; C7-C8-C9-C10 45°; C8-C9-C11-C12 54°, 8.5

O=C[C@H](/C=C\CCO)c1ccncc1:

1: O1-C2-C3-C4 -16°; C2-C3-C4-C5 110°; C4-C5-C6-C7 -91°; C5-C6-C7-O8 66°; C6-C7-O8-H23 -69°; hydrogen bond O8-H···O1 2.17 Å, 0.0
2: O1-C2-C3-C4 19°; C2-C3-C4-C5 109°; C4-C5-C6-C7 -85°; C5-C6-C7-O8 70°; C6-C7-O8-H23 -161°, 9.0
3: O1-C2-C3-C4 6°; C2-C3-C4-C5 170°; C4-C5-C6-C7 102°; C5-C6-C7-O8 179°; C6-C7-O8-H23 176°, 9.3